Bonds broken and formed, calculated (gas phase, 298.15 K, bond dissociation enthalpies in kJ/mol, machine-learned potential, ±2 kJ/mol):

C=COCC(=C)C(F)F + ammonia, N → C=COCC(=C)N + FCF; broken C-C in C=COCC(=C)C(F)F 433, N-H in ammonia, N 449; formed C-N in C=COCC(=C)N 434, C-H in FCF 425; ΔH 882 - 859 = 23 kJ/mol

C=NC(=O)CC(C)=O + bromine, BrBr → CC(=O)CC(=O)Br + C=NBr; broken C-N in C=NC(=O)CC(C)=O 313, Br-Br in bromine, BrBr 192; formed C-Br in CC(=O)CC(=O)Br 285, N-Br in C=NBr 176; ΔH 505 - 461 = 44 kJ/mol